Geometry (computed, gas phase, Å, at the energy minimum)

15
C5H5ClN2O2
Cl 2.327 -2.393 2.978
H -2.350 2.423 -0.155
O -0.805 0.316 -1.816
C 1.482 -1.698 1.668
O -0.339 0.857 0.332
H 0.230 -1.315 -1.206
H 1.626 -3.167 -0.007
C 0.355 -0.283 0.605
H -0.852 3.192 -0.655
C -1.565 2.411 -0.909
N 0.886 -0.471 1.779
N 0.563 -1.301 -0.257
C 1.306 -2.241 0.430
C -0.879 1.084 -0.894
H -1.984 2.585 -1.893

Structure: CC(=O)Oc1nc(Cl)c[nH]1

16
C5H6N2O3
H 1.839 2.596 1.535
N -1.739 0.178 -0.408
N -0.158 -1.352 -0.130
O 2.186 -0.309 0.491
C -2.254 -1.070 -0.628
H 3.381 1.904 0.967
O 0.355 0.984 0.172
O -3.551 -1.233 -0.961
H -3.940 -0.355 -0.979
C 1.665 0.775 0.458
C -1.316 -2.045 -0.468
C 2.341 2.082 0.719
H -1.351 -3.113 -0.553
C -0.486 -0.050 -0.115
H 2.266 2.712 -0.165
H 0.762 -1.705 0.064

Structure: CC(=O)Oc1nc(O)c[nH]1